Computed isomers (gas phase, 298.15 K)

C11H10N2O3 (±0.7 kcal/mol):

isomer                           ΔH relative to the lowest isomer listed (kcal/mol)
CC(=O)Nc1cccc2cc(C(=O)O)[nH]c12  0.0
COC(=O)c1cc2cccc(C(N)=O)c2[nH]1  4.4
CC(=O)Oc1cc2cccc(C(N)=O)c2[nH]1  6.7

C4H3F2NO2 (±0.19 kcal/mol):

isomer                       ΔH relative to the lowest isomer listed (kcal/mol)
O=C1NC(=O)[C@@H](F)[C@@H]1F  0.0
O=C1NC(=O)[C@H](F)[C@@H]1F   3.0

C13H19N (±0.2 kcal/mol):

isomer                             ΔH relative to the lowest isomer listed (kcal/mol)
c1[nH]cc2c1CC[C@@H]1CCCCC[C@H]21   0.0
c1[nH]cc2c1CC[C@@H]1CCCCC[C@@H]21  0.1